Calculated positions (Å), relaxed molecules. Atoms in the order of the SMILES, hydrogens last

# CC(=O)C/C=C/C=C/[S@](C)=O

atom  x (Å)   y (Å)   z (Å)
C1    2.791   -0.247  3.729
C2    1.489   0.074   3.043
O3    0.878   1.094   3.264
C4    0.980   -0.973  2.066
C5    -0.104  -0.473  1.172
C6    -0.120  -0.659  -0.154
C7    -1.191  -0.171  -1.001
C8    -1.234  -0.350  -2.325
S9    -2.640  0.226   -3.237
C10   -1.735  1.394   -4.264
O11   -3.473  1.024   -2.312
H12   3.608   -0.089  3.023
H13   2.824   -1.293  4.035
H14   2.930   0.404   4.587
H15   0.613   -1.798  2.688
H16   1.817   -1.376  1.493
H17   -0.909  0.076   1.643
H18   0.694   -1.195  -0.634
H19   -2.009  0.373   -0.539
H20   -0.488  -0.897  -2.889
H21   -1.272  2.132   -3.613
H22   -0.987  0.858   -4.847
H23   -2.459  1.863   -4.926

Double bonds: C2=O3, C5=C6, C7=C8, S9=O11

C5=C6 E: C4 and C7 on opposite sides
C7=C8 E: C6 and S9 on opposite sides

# CSc1ccc([SiH3])[nH]1

atom  x (Å)   y (Å)   z (Å)
C1    -1.507  -0.476  3.049
S2    -1.896  0.590   1.657
C3    -0.591  0.138   0.589
C4    0.452   -0.754  0.720
C5    1.207   -0.678  -0.480
C6    0.617   0.247   -1.319
Si7   1.119   0.749   -3.020
N8    -0.487  0.731   -0.637
H9    -2.266  -0.279  3.802
H10   -0.527  -0.236  3.452
H11   -1.552  -1.521  2.754
H12   0.652   -1.378  1.572
H13   2.095   -1.242  -0.711
H14   2.511   0.311   -3.222
H15   1.023   2.217   -3.172
H16   0.264   0.140   -4.060
H17   -1.112  1.438   -0.975

Aromatic bonds: C3:C4, C3:N8, C4:C5, C5:C6, C6:N8

# C/C=C(/C)C(N)=O

atom  x (Å)   y (Å)   z (Å)
C1    -0.889  -0.605  -1.763
C2    -0.075  -1.006  -0.571
C3    0.217   -0.282  0.517
C4    0.957   -0.856  1.690
C5    -0.238  1.131   0.724
N6    -0.007  1.995   -0.303
O7    -0.764  1.485   1.763
H8    -0.265  -0.543  -2.657
H9    -1.646  -1.363  -1.963
H10   -1.387  0.350   -1.626
H11   0.286   -2.030  -0.580
H12   0.343   -0.777  2.585
H13   1.877   -0.302  1.882
H14   1.207   -1.899  1.514
H15   0.580   1.730   -1.070
H16   -0.197  2.968   -0.142

Double bonds: C2=C3, C5=O7

C2=C3 Z: C1 and C5 on the same side